**Geometry and vibrations of COC(=O)C(F)(F)C#Cc1cnc(N)nn1, C8H6F2N4O2, calculated (isolated molecules, Å, at the energy minimum)**

Frequencies (harmonic, cm-1): 10, 27, 31, 49, 90, 108, 139, 156, 200, 214, 246, 264, 323, 344, 375, 391, 402, 432, 484, 522, 531, 534, 572, 594, 647, 675, 761, 808, 824, 854, 886, 979, 1003, 1042, 1062, 1116, 1127, 1148, 1186, 1201, 1226, 1316, 1340, 1357, 1395, 1482, 1488, 1498, 1506, 1549, 1610, 1649, 1834, 2314, 3072, 3158, 3187, 3194, 3620, 3758
Zero-point energy: 382.3 kJ/mol
Entropy at 298.15 K (vibrations below 60 cm^-1 counted as 60): 524.5 J/(mol K)
Rotational constants (GHz): 1.185, 0.212, 0.191

22
COC(=O)C(F)(F)C#Cc1cnc(N)nn1 C8H6F2N4O2
C 2.578 -0.191 1.269
C -1.710 1.316 -2.539
H -3.631 -0.425 -2.251
C 0.637 0.512 -0.082
C 0.177 1.235 -0.930
O -2.650 1.284 -1.604
N 3.118 -0.957 2.194
H -4.507 0.661 -1.135
F 0.405 2.218 -3.003
C -3.854 0.607 -1.996
H 2.173 -3.382 4.054
C -0.454 2.022 -1.987
C 2.269 -1.835 2.754
N 2.747 -2.624 3.738
N 0.968 -1.998 2.442
H 3.738 -2.655 3.880
H -4.298 1.105 -2.854
F -0.813 3.245 -1.523
O -1.783 0.862 -3.643
C 1.228 -0.312 0.921
N 0.447 -1.224 1.516
H 3.214 0.536 0.780